Calculated positions (Å), relaxed molecules. Atoms in no particular order

29
C11H14O4
O 0.13 -1.45 -2.25
C 2.12 -3.40 -2.18
H -1.95 3.02 3.93
C -2.25 0.54 0.81
O 1.55 0.21 -1.70
H 3.27 -1.56 -2.27
C -0.33 1.20 -0.51
C 0.14 1.93 0.57
C -2.04 1.95 4.14
H 0.30 -3.48 -1.58
H -1.90 -0.08 -1.21
H -2.77 1.79 4.93
H -1.07 1.56 4.46
H -3.18 0.00 0.92
C 0.45 1.15 -1.79
C 2.42 -1.98 -1.73
O -2.53 1.25 3.01
C 1.23 -1.07 -1.93
H 3.00 -4.01 -2.06
C -0.56 1.98 1.77
C -1.54 0.50 -0.38
C -1.76 1.28 1.89
O 1.10 -4.00 -1.41
H 1.06 2.48 0.48
H 0.95 2.10 -1.98
H 2.67 -1.97 -0.67
H -0.17 2.55 2.60
H 1.85 -3.40 -3.24
H -0.18 0.89 -2.63

Bonds of each atom but hydrogen, with their lengths:
O1: C18 1.21
C2: C16 1.52, H19 1.08, O23 1.41, H28 1.09
C4: H14 1.08, C21 1.39, C22 1.40
O5: C15 1.45, C18 1.34
C7: C8 1.39, C15 1.50, C21 1.40
C8: C7 1.39, C20 1.39, H24 1.08
C9: H3 1.09, H12 1.09, H13 1.09, O17 1.42
C15: O5 1.45, C7 1.50, H25 1.09, H29 1.08
C16: C2 1.52, H6 1.09, C18 1.51, H26 1.09
O17: C9 1.42, C22 1.36
C18: O1 1.21, O5 1.34, C16 1.51
C20: C8 1.39, C22 1.39, H27 1.08
C21: C4 1.39, C7 1.40, H11 1.07
C22: C4 1.40, O17 1.36, C20 1.39
O23: C2 1.41, H10 0.97

Double bond: O1=C18
Aromatic bonds: C4:C21, C4:C22, C7:C8, C7:C21, C8:C20, C20:C22

SMILES: COc1ccc(COC(=O)CCO)cc1

Atoms in the order of the SMILES: C9, O17, C22, C4, C21, C7, C15, O5, C18, O1, C16, C2, O23, C8, C20


32
C14H16OS
C -0.11 1.93 2.08
C -2.07 1.54 3.57
H -2.91 0.68 5.43
H -1.35 -0.89 -1.23
H -1.08 -2.97 -2.51
C 2.17 -2.18 -2.09
H -1.79 2.12 5.68
H 0.69 2.57 1.76
H 1.24 3.34 -0.97
H -0.36 3.76 -1.79
C -0.20 1.81 -1.01
S -0.17 0.35 1.32
C 0.76 -0.51 -1.06
H 3.17 -2.54 -2.33
H 2.25 -4.50 -3.33
C 1.06 -2.90 -2.52
C -0.94 2.32 3.06
H 0.61 -4.97 -2.90
O -3.17 2.31 4.08
H 1.60 1.18 -0.07
C -2.40 1.54 5.00
H 2.90 -0.45 -1.05
H -0.78 3.29 3.52
C 0.61 0.78 -0.29
C 0.25 3.04 -1.27
C 2.02 -1.00 -1.37
H 0.90 -4.02 -4.35
C -0.21 -2.41 -2.20
C -0.36 -1.24 -1.48
H -2.36 0.67 2.98
C 1.22 -4.17 -3.31
H -1.20 1.51 -1.31

Bonds of each atom but hydrogen, with their lengths:
C1: H8 1.07, S12 1.75, C17 1.34
C2: C17 1.46, O19 1.44, C21 1.47, H30 1.09
C6: H14 1.09, C16 1.39, C26 1.39
C11: C24 1.50, C25 1.34, H32 1.09
S12: C1 1.75, C24 1.84
C13: C24 1.51, C26 1.39, C29 1.40
C16: C6 1.39, C28 1.40, C31 1.50
C17: C1 1.34, C2 1.46, H23 1.09
O19: C2 1.44, C21 1.43
C21: C2 1.47, H3 1.09, H7 1.08, O19 1.43
C24: C11 1.50, S12 1.84, C13 1.51, H20 1.09
C25: H9 1.08, H10 1.08, C11 1.34
C26: C6 1.39, C13 1.39, H22 1.09
C28: H5 1.08, C16 1.40, C29 1.38
C29: H4 1.08, C13 1.40, C28 1.38
C31: H15 1.08, C16 1.50, H18 1.09, H27 1.10

Double bonds: C1=C17, C11=C25
Aromatic bonds: C6:C16, C6:C26, C13:C26, C13:C29, C16:C28, C28:C29

C24 [C@@H]: H20, S12, C13 clockwise seen from C11
C1=C17 Z: S12 and C2 on the same side

SMILES: C=C[C@@H](S/C=C\[C@H]1CO1)c1ccc(C)cc1

Atoms in the order of the SMILES: C25, C11, C24, S12, C1, C17, C2, C21, O19, C13, C29, C28, C16, C31, C6, C26


21
C9H9NOS
H -2.47 0.54 0.24
O -1.38 2.12 -1.75
C 2.53 -2.19 -1.82
H 3.13 -2.84 -2.45
C 1.00 -0.45 -1.00
N -0.43 1.11 -1.98
H -0.63 2.16 0.44
H -1.61 2.38 -2.65
C 1.58 -1.17 0.01
C -2.34 1.04 3.41
C -0.41 1.10 0.48
H -2.60 1.33 4.40
C 0.03 0.64 -0.88
C -2.05 0.71 2.29
H 3.01 -2.84 0.18
S 1.53 -1.00 -2.54
H -1.47 -0.74 0.90
H 0.40 0.94 1.20
C -1.66 0.33 0.94
H 1.38 -0.99 1.06
C 2.46 -2.17 -0.46

Bonds of each atom but hydrogen, with their lengths:
O2: N6 1.41, H8 0.96
C3: H4 1.09, S16 1.71, C21 1.36
C5: C9 1.37, C13 1.46, S16 1.72
N6: O2 1.41, C13 1.28
C9: C5 1.37, H20 1.08, C21 1.41
C10: H12 1.06, C14 1.20
C11: H7 1.08, C13 1.50, H18 1.10, C19 1.54
C13: C5 1.46, N6 1.28, C11 1.50
C14: C10 1.20, C19 1.46
S16: C3 1.71, C5 1.72
C19: H1 1.09, C11 1.54, C14 1.46, H17 1.09
C21: C3 1.36, C9 1.41, H15 1.08

Double bond: N6=C13
Triple bond: C10#C14
Aromatic bonds: C3:S16, C3:C21, C5:C9, C5:S16, C9:C21

C13=N6 E: C5 and O2 on opposite sides

SMILES: C#CCC/C(=N\O)c1cccs1

Atoms in the order of the SMILES: C10, C14, C19, C11, C13, N6, O2, C5, C9, C21, C3, S16


20
C8H8F2OS
F 3.10 1.36 -1.76
C -1.87 -1.14 2.28
F 3.18 1.69 0.40
C -1.60 -2.35 1.71
H -1.38 -0.11 -1.99
H 3.47 -0.07 -0.44
H -2.17 -1.02 3.31
H -1.64 -3.32 2.17
H 1.45 1.68 -2.55
C 2.81 0.78 -0.54
C -1.72 -0.06 1.37
O 0.52 1.44 -2.43
H -1.88 0.98 1.61
H -1.62 1.30 -1.01
C -1.34 -0.47 0.12
H 1.11 -0.11 0.47
C -1.05 0.38 -1.08
S -1.16 -2.18 0.07
C 0.39 0.76 -1.28
C 1.37 0.45 -0.42

Bonds of each atom but hydrogen, with their lengths:
F1: C10 1.38
C2: C4 1.36, H7 1.08, C11 1.42
F3: C10 1.36
C4: C2 1.36, H8 1.07, S18 1.71
C10: F1 1.38, F3 1.36, H6 1.08, C20 1.48
C11: C2 1.42, H13 1.08, C15 1.37
O12: H9 0.97, C19 1.34
C15: C11 1.37, C17 1.50, S18 1.72
C17: H5 1.08, H14 1.08, C15 1.50, C19 1.50
S18: C4 1.71, C15 1.72
C19: O12 1.34, C17 1.50, C20 1.34
C20: C10 1.48, H16 1.08, C19 1.34

Double bond: C19=C20
Aromatic bonds: C2:C4, C2:C11, C4:S18, C11:C15, C15:S18

C19=C20 Z: O12 and C10 on the same side

SMILES: O/C(=C\C(F)F)Cc1cccs1

Atoms in the order of the SMILES: O12, C19, C20, C10, F3, F1, C17, C15, C11, C2, C4, S18


26
C8H16OSi
C 1.05 -0.39 -1.02
Si 1.25 0.38 0.68
H 1.21 2.69 1.57
H -1.51 1.11 -2.29
C 0.00 -0.33 -1.84
H -3.16 -0.88 0.31
C -2.73 -1.52 -0.46
C -2.43 -0.70 -1.68
C 2.98 -0.02 1.26
H 3.14 -1.09 1.32
O -3.01 -0.86 -2.73
H -3.43 -2.31 -0.71
H 0.05 2.53 0.25
H 1.77 2.67 -0.10
H 0.10 -1.42 1.94
H 1.92 -0.92 -1.41
H 3.73 0.39 0.57
C -1.32 0.33 -1.55
H 0.24 0.05 2.91
H 3.17 0.41 2.24
H -1.81 -1.94 -0.05
C 0.03 -0.33 1.90
C 1.04 2.24 0.59
H -1.00 -0.07 1.66
H -1.32 0.77 -0.55
H 0.05 -0.81 -2.82

Bonds of each atom but hydrogen, with their lengths:
C1: Si2 1.88, C5 1.33, H16 1.09
Si2: C1 1.88, C9 1.87, C22 1.87, C23 1.87
C5: C1 1.33, C18 1.50, H26 1.09
C7: H6 1.09, C8 1.50, H12 1.08, H21 1.09
C8: C7 1.50, O11 1.21, C18 1.52
C9: Si2 1.87, H10 1.08, H17 1.10, H20 1.09
O11: C8 1.21
C18: H4 1.09, C5 1.50, C8 1.52, H25 1.09
C22: Si2 1.87, H15 1.09, H19 1.10, H24 1.09
C23: Si2 1.87, H3 1.09, H13 1.09, H14 1.09

Double bonds: C1=C5, C8=O11

C5=C1 Z: C18 and Si2 on the same side

SMILES: CC(=O)C/C=C\[Si](C)(C)C

Atoms in the order of the SMILES: C7, C8, O11, C18, C5, C1, Si2, C9, C23, C22


28
C11H12ClF3O
O 2.53 1.11 -3.33
C -0.58 -0.98 1.67
C 1.17 0.51 0.64
C -1.29 0.92 0.39
C -2.62 0.58 0.62
Cl 1.58 -1.66 -0.95
C -0.26 0.14 0.92
H 3.45 -0.66 -2.73
F -4.61 -0.98 2.95
H -3.42 1.19 0.21
H 3.74 0.16 -0.40
H 3.03 1.71 -0.87
C -4.35 -0.94 1.63
F -5.22 -0.09 1.09
H 4.46 0.80 -2.64
C 1.63 0.13 -0.77
F -4.62 -2.16 1.15
C -1.91 -1.32 1.90
H 0.21 -1.59 2.08
H -2.15 -2.20 2.49
H 1.83 0.04 1.36
C 3.45 0.41 -2.50
H -1.06 1.80 -0.19
C 3.02 0.64 -1.07
H 2.70 0.88 -4.24
C -2.93 -0.54 1.37
H 1.29 1.59 0.73
H 0.93 0.50 -1.51

Bonds of each atom but hydrogen, with their lengths:
O1: C22 1.42, H25 0.95
C2: C7 1.39, C18 1.39, H19 1.08
C3: C7 1.50, C16 1.53, H21 1.08, H27 1.09
C4: C5 1.39, C7 1.40, H23 1.08
C5: C4 1.39, H10 1.09, C26 1.38
Cl6: C16 1.80
C7: C2 1.39, C3 1.50, C4 1.40
F9: C13 1.35
C13: F9 1.35, F14 1.33, F17 1.34, C26 1.50
F14: C13 1.33
C16: C3 1.53, Cl6 1.80, C24 1.51, H28 1.08
F17: C13 1.34
C18: C2 1.39, H20 1.09, C26 1.39
C22: O1 1.42, H8 1.09, H15 1.09, C24 1.51
C24: H11 1.09, H12 1.09, C16 1.51, C22 1.51
C26: C5 1.38, C13 1.50, C18 1.39

Aromatic bonds: C2:C7, C2:C18, C4:C5, C4:C7, C5:C26, C18:C26

C16 [C@@H]: H28, Cl6, C3 clockwise seen from C24

SMILES: OCC[C@@H](Cl)Cc1ccc(C(F)(F)F)cc1

Atoms in the order of the SMILES: O1, C22, C24, C16, Cl6, C3, C7, C4, C5, C26, C13, F17, F14, F9, C18, C2


22
C8H12O2
C 1.37 -2.33 -1.30
H 0.69 3.30 1.40
H 1.68 -0.30 1.14
H -2.13 0.36 -0.13
C -1.08 2.13 1.19
H 2.92 -0.77 -0.04
C 0.93 -1.23 -0.66
C -1.08 0.16 -0.07
H -1.15 -1.84 -2.49
H 1.91 0.66 -0.31
C -0.50 -0.89 -0.68
C -0.17 3.01 2.00
O -2.25 2.30 1.00
H 0.19 2.45 2.86
C -1.43 -1.79 -1.44
H -1.41 -2.81 -1.05
H -0.72 3.88 2.33
O -0.37 1.08 0.68
H -2.46 -1.43 -1.38
H 0.71 -2.99 -1.84
C 1.92 -0.36 0.08
H 2.42 -2.58 -1.28

Bonds of each atom but hydrogen, with their lengths:
C1: C7 1.35, H20 1.08, H22 1.08
C5: C12 1.50, O13 1.20, O18 1.37
C7: C1 1.35, C11 1.47, C21 1.51
C8: H4 1.07, C11 1.35, O18 1.38
C11: C7 1.47, C8 1.35, C15 1.50
C12: H2 1.09, C5 1.50, H14 1.09, H17 1.08
O13: C5 1.20
C15: H9 1.09, C11 1.50, H16 1.09, H19 1.09
O18: C5 1.37, C8 1.38
C21: H3 1.09, H6 1.09, C7 1.51, H10 1.09

Double bonds: C1=C7, C5=O13, C8=C11

C11=C8 Z: C7 and O18 on the same side

SMILES: C=C(C)/C(C)=C\OC(C)=O

Atoms in the order of the SMILES: C1, C7, C21, C11, C15, C8, O18, C5, C12, O13


21
C8H11NSi
H -1.29 2.42 2.58
C -0.20 0.36 0.12
H -2.57 0.18 -1.38
H 2.36 -2.43 1.39
C -0.72 1.67 2.06
C -0.43 0.02 -1.31
H -1.86 -0.70 -2.74
H 1.08 -2.58 -0.65
H 1.52 0.57 -1.92
H -1.98 -1.45 -1.14
C -1.78 -0.52 -1.67
H 0.40 -0.09 -3.24
C 0.55 0.17 -2.20
H 0.59 1.28 3.73
C 0.33 1.02 2.71
H 3.03 -1.18 -0.55
H -1.78 1.81 0.21
N 1.07 0.07 2.15
C -0.99 1.32 0.75
Si 1.87 -1.68 0.22
C 0.81 -0.27 0.87

Bonds of each atom but hydrogen, with their lengths:
C2: C6 1.49, C19 1.39, C21 1.41
C5: H1 1.08, C15 1.40, C19 1.38
C6: C2 1.49, C11 1.50, C13 1.33
C11: H3 1.09, C6 1.50, H7 1.09, H10 1.09
C13: C6 1.33, H9 1.09, H12 1.08
C15: C5 1.40, H14 1.08, N18 1.33
N18: C15 1.33, C21 1.35
C19: C2 1.39, C5 1.38, H17 1.08
Si20: H4 1.47, H8 1.48, H16 1.48, C21 1.88
C21: C2 1.41, N18 1.35, Si20 1.88

Double bond: C6=C13
Aromatic bonds: C2:C19, C2:C21, C5:C15, C5:C19, C15:N18, N18:C21

SMILES: C=C(C)c1cccnc1[SiH3]

Atoms in the order of the SMILES: C13, C6, C11, C2, C19, C5, C15, N18, C21, Si20